# Computed enthalpies of isomers (isolated molecules, 298.15 K)

## C9H10FN (±0.9 kJ/mol)

| isomer | ΔH relative to the lowest isomer listed (kJ/mol) |
| --- | --- |
| N#CC[C@@H]1C=C[C@H](CF)C=C1 | 0 |
| N#CC[C@@H]1C=C[C@@H](CF)C=C1 | 2 |

## C4H4N4O (±1.7 kJ/mol)

| isomer | ΔH relative to the lowest isomer listed (kJ/mol) |
| --- | --- |
| N#CCCC(=O)N=[N+]=[N-] | 74 |
| C#Cn1nnc(O)c1N | 247 |
| N#Cc1[nH]cnc1NO | 101 |
| NC(=O)c1nccnn1 | 0 |
| NC(=O)c1cnnnc1 | 72 |
| Nc1cnnnc1C=O | 100 |
| O/N=C/c1ccnnn1 | 266 |
| C#Cc1nnnn1CO | 242 |

## C6H11NO5S (±2 kJ/mol)

| isomer | ΔH relative to the lowest isomer listed (kJ/mol) |
| --- | --- |
| CS(=O)(=O)N1CCO[C@H](C(=O)O)C1 | 65 |
| COCCC(=O)O/N=C/S(C)(=O)=O | 305 |
| CN(CC(=O)O)C(=O)CS(C)(=O)=O | 0 |
| C[C@H](C[S@@](C)=O)OC(=O)C[N+](=O)[O-] | 349 |
| CC(=O)CN[C@H](C(=O)O)S(C)(=O)=O | 52 |

## C15H15N5OS (±4 kJ/mol)

| isomer | ΔH relative to the lowest isomer listed (kJ/mol) |
| --- | --- |
| CC(C)(CNC(=O)c1cnc2scnc2c1)c1cnccn1 | 0 |
| NN[C@H](CO)c1ccc(/N=C/c2cc3cnccc3cn2)s1 | 214 |
| C[C@](S)(Nc1ccc[nH]1)c1cnc2cc(/C=N/O)ccc2n1 | 214 |
| Sc1cccc2nc(CO[C@H]3CCCc4ncnnc43)[nH]c12 | 107 |
| N#Cc1ccc2nnccc2c1CN[C@H]1C[C@@H]2NCO[C@@H]2S1 | 208 |
| Nc1csc(NC(=O)c2ccccc2)c1NCn1ccnc1 | 44 |

## C12H10FNO (±1 kJ/mol)

| isomer | ΔH relative to the lowest isomer listed (kJ/mol) |
| --- | --- |
| C=C(F)CO/C=C\c1ccc(C#N)cc1 | 0 |
| C=C(F)CO/C=C/c1ccc(C#N)cc1 | 2 |

## C9H13N3O (±2 kJ/mol)

| isomer | ΔH relative to the lowest isomer listed (kJ/mol) |
| --- | --- |
| O=C(C1CCCCC1)n1cncn1 | 51 |
| CC(=O)N(C)c1ccc(NN)cc1 | 129 |
| Cc1cnc([C@H](C)CC(N)=O)cn1 | 0 |

## C8H9NO3 (±0.9 kJ/mol)

| isomer | ΔH relative to the lowest isomer listed (kJ/mol) |
| --- | --- |
| C#C[C@H]1C[C@@H]([N+](=O)[O-])CCC1=O | 6 |
| C#C[C@H]1C[C@H]([N+](=O)[O-])CCC1=O | 0 |

## C16H25NOS (±1.2 kJ/mol)

| isomer | ΔH relative to the lowest isomer listed (kJ/mol) |
| --- | --- |
| C#CC[C@]12C[C@H](C(C)C)SC[C@@H]3OCC[C@]31CCN2 | 90 |
| C#CC[C@]12C[C@H](C(C)C)SC[C@H]3OCC[C@]31CCN2 | 10 |
| C#CC[C@]12C[C@H](C(C)C)SC[C@@H]3OCC[C@@]31CCN2 | 4 |
| C#CC[C@]12C[C@@H](C(C)C)SC[C@H]3OCC[C@]31CCN2 | 0 |